## Geometry (computed, isolated molecules, Å, at the energy minimum)

45
C15H22N4O3S
C 1.410 -0.990 -0.306
H -3.155 3.191 -0.205
S -3.105 0.974 0.606
H 4.158 -5.664 -2.473
H 0.140 2.495 2.687
H 2.625 1.130 0.265
C 3.609 -4.992 -1.838
N 0.823 0.168 -0.005
H -1.082 2.165 0.689
O -0.155 2.796 -1.429
H -3.155 1.986 -1.536
N 3.201 -5.409 -0.641
H -1.483 1.299 -4.008
O -3.394 -0.306 0.016
C -0.929 -0.808 2.507
C -0.767 2.013 -3.606
C 1.617 1.034 2.172
H -1.087 3.026 -3.832
H -4.626 2.242 -0.553
H 0.345 1.236 3.886
H -1.870 -1.269 2.207
C -3.538 2.236 -0.554
H -0.779 -1.018 3.566
C -0.606 0.260 -0.229
H 0.196 1.846 -4.086
C 1.929 -2.053 -0.578
O -3.735 1.339 1.843
H 1.877 -0.000 2.406
H 2.157 -4.415 0.793
H 1.218 2.175 0.366
H 3.416 -3.061 -2.954
C 1.614 1.205 0.662
C 0.289 1.419 2.810
C 2.549 -3.270 -0.944
N 2.566 -4.354 -0.121
C 3.230 -3.663 -2.084
C -0.582 1.881 -2.116
C -1.304 1.108 0.841
H 2.404 1.661 2.596
H -1.788 1.092 2.892
N -0.931 0.677 -1.590
H -1.008 -0.748 -0.148
C -0.965 0.704 2.292
H -1.208 -0.052 -2.223
H -0.121 -1.289 1.956

Structure: CC(=O)N[C@@H]1[C@@H](S(C)(=O)=O)[C@@H](C)CCCN1C#Cc1ccn[nH]1